# Pyramid cut from germanium, Ge43H44, heated, 1.5 ps at each temperature, calculated

| temperature (K) | bonds left from before heating | pieces | outcome |
| --- | --- | --- | --- |
| 300 | 100% | 1 | holds its shape |
| 700 | 100% | 1 | holds its shape |
| 1100 | 100% | 1 | holds its shape |
| 1600 | 100% | 1 | holds its shape |
| 2200 | 94% | 1 | holds its shape |